Proton affinities (calculated, gas phase, 298.15 K, from a machine-learned potential, ±2 kJ/mol):

C=CC(CC)SC=Cc1ccco1

ion formed: atom, proton affinity (kJ/mol)
C=CC(CC)[SH+]C=Cc1ccco1: S, 872.7

C=CC(CCO)SC=COC(C)=O

C=CC(CC[OH2+])SC=COC(C)=O: O, 879.7
C=CC(CCO)[SH+]C=COC(C)=O: S, 874.9
C=CC(CCO)SC=C[OH+]C(C)=O: O, 791.7

C=CC(CCO)SC=C[N+](=O)[O-]

C=CC(CCO)[SH+]C=C[N+](=O)[O-]: S, 807.3

C=CC(CCl)SC=CC#N

C=CC(CCl)SC=CC#[NH+]: N, 839.4
C=CC(CCl)[SH+]C=CC#N: S, 776.6